# Reaction thermochemistry, computed (gas phase, 298.15 K, from a machine-learned potential, ±3 kJ/mol)

reaction	type	ΔH (kJ/mol)	Gibbs energy of reaction (kJ/mol)
N#CCNCC(=O)O + ClCl ⇌ N#CCNC(Cl)C(=O)O + Cl	chlorination of a saturated carbon	-118	-115
CS(=O)(=O)Oc1ccc(O)cc1 + ClCl ⇌ CS(=O)(=O)Oc1ccc(O)cc1Cl + Cl	chlorination of the aromatic ring	-115	-111
CS(=O)(=O)Oc1ccc(O)cc1 + ClCl ⇌ O=S(=O)(CCl)Oc1ccc(O)cc1 + Cl	chlorination of a saturated carbon	-92	-89
ON=Cc1csnn1 + ClCl ⇌ ON=Cc1nnsc1Cl + Cl	chlorination of the aromatic ring	-89	-89
ON=Cc1csnn1 + C ⇌ C=NO + Cc1csnn1	exchange of groups with methane	27	17
CC(=O)OCOc1cccc(C(C)C)c1 + ClCl ⇌ CC(=O)OCOc1ccc(Cl)c(C(C)C)c1 + Cl	chlorination of the aromatic ring	-121	-118
CC(=O)OCOc1cccc(C(C)C)c1 + O[N+](=O)[O-] ⇌ CC(=O)OCOc1cc(C(C)C)cc([N+](=O)[O-])c1 + O	nitration of the aromatic ring with nitric acid	-129	-124
COCc1cccnc1 + ClCl ⇌ COC(Cl)c1cccnc1 + Cl	chlorination of a saturated carbon	-139	-136
COCc1cccnc1 + ClCl ⇌ COCc1cccnc1Cl + Cl	chlorination of the aromatic ring	-134	-131
FC(F)(F)C1OCCC2CCCC2O1 + ClCl ⇌ FC(F)(F)C1OCCC2C(Cl)CCC2O1 + Cl	chlorination of a saturated carbon	-131	-128
FC(F)(F)C1OCCC2CCCC2O1 + ClCl ⇌ FC(F)(F)C1OCCC2CCCC2(Cl)O1 + Cl	chlorination of a saturated carbon	-141	-136